Enthalpies of homolysis, computed (gas phase, 298.15 K, ±0.02 eV)

COC(=O)c1nc(C(F)(F)F)cs1

bond	radicals formed	enthalpy of homolysis (eV)
C-O	[CH3] + [O]C(=O)c1nc(C(F)(F)F)cs1	3.930
C-H	[CH2]OC(=O)c1nc(C(F)(F)F)cs1 + [H]	4.325
C-O	C[O] + O=[C]c1nc(C(F)(F)F)cs1	4.372
C-C	CO[C]=O + FC(F)(F)c1cs[c]n1	4.520
C-C	COC(=O)c1n[c]cs1 + F[C](F)F	4.792
C-H	COC(=O)c1nc(C(F)(F)F)[c]s1 + [H]	5.201
C-F	COC(=O)c1nc([C](F)F)cs1 + [F]	5.237

C#CCC1CCC(C2CCC2)C1=O

bond	radicals formed	enthalpy of homolysis (eV)
C-C	C#C[CH2] + O=C1[CH]CCC1C1CCC1	3.067
C-C	C#CCC1CC[CH]C1=O + [CH]1CCC1	3.559
C-H	C#CCC1CC[C](C2CCC2)C1=O + [H]	3.778
C-H	C#CC[C]1CCC(C2CCC2)C1=O + [H]	3.855
C-H	C#C[CH]C1CCC(C2CCC2)C1=O + [H]	3.869
C-H	C#CCC1CCC([C]2CCC2)C1=O + [H]	4.278
C-H	C#CCC1[CH]CC(C2CCC2)C1=O + [H]	4.296
C-H	C#CCC1C[CH]C(C2CCC2)C1=O + [H]	4.297
C-H	C#CCC1CCC(C2C[CH]C2)C1=O + [H]	4.337
C-H	C#CCC1CCC(C2[CH]CC2)C1=O + [H]	4.356
C-C	[C]#C + [CH2]C1CCC(C2CCC2)C1=O	5.441
C-H	[C]#CCC1CCC(C2CCC2)C1=O + [H]	5.765

C1NCC23CCC2CCC3O1

bond	radicals formed	enthalpy of homolysis (eV)
C-H	[CH]1NCOC2CCC3CCC132 + [H]	3.945
C-H	[CH]1NCC23CCC2CCC3O1 + [H]	3.997
C-H	C1NCC23CCC2CC[C]3O1 + [H]	4.100
C-H	[CH]1CC2OCNCC23CCC13 + [H]	4.129
N-H	C1[N]CC23CCC2CCC3O1 + [H]	4.149
C-H	[CH]1CC23CNCOC2CCC13 + [H]	4.175
C-H	[CH]1CC2CCC23CNCOC13 + [H]	4.239
C-H	[CH]1CC2CCC3OCNCC123 + [H]	4.311
C-H	C1NCC23CC[C]2CCC3O1 + [H]	4.326

COC(=O)c1cocc1OC

bond	radicals formed	enthalpy of homolysis (eV)
C-O	COC(=O)c1cocc1[O] + [CH3]	2.667
C-O	[CH3] + COc1cocc1C([O])=O	3.806
C-H	[CH2]Oc1cocc1C(=O)OC + [H]	4.273
C-H	[CH2]OC(=O)c1cocc1OC + [H]	4.299
C-O	C[O] + COc1cocc1[C]=O	4.305
C-O	COC(=O)c1[c]coc1 + C[O]	4.532
C-C	CO[C]=O + COc1[c]coc1	4.951
C-H	COC(=O)c1[c]occ1OC + [H]	5.225
C-H	COC(=O)c1co[c]c1OC + [H]	5.245